# Bond lengths and angles, computed (gas phase, atoms numbered as in the SMILES, hydrogens last)

## C[C@@H]1C[C@@H]2C[C@@](N)([N+](=O)[O-])[C@]2(Cl)[C@@H]1C(F)F

bond,length (Å)
C1-C2,1.520
C2-C3,1.536
C3-C4,1.527
C4-C5,1.551
C5-C6,1.534
C6-N7,1.413
C6-N8,1.557
N8=O9,1.217
N8-O10,1.219
C6-C11,1.568
C11-Cl12,1.785
C11-C13,1.557
C13-C14,1.519
C14-F15,1.367
C14-F16,1.363
C13-C2,1.550
C11-C4,1.551
C1-H17,1.088
C1-H18,1.088
C1-H19,1.090
C2-H20,1.094
C3-H21,1.090
C3-H22,1.089
C4-H23,1.085
C5-H24,1.085
C5-H25,1.086
N7-H26,1.012
N7-H27,1.013
C13-H28,1.090
C14-H29,1.082

angle,value (degrees)
C1-C2-C3,113.8
C1-C2-C13,117.9
C3-C2-C13,104.8
C2-C3-C4,104.5
C3-C4-C5,119.9
C3-C4-C11,107.5
C5-C4-C11,88.4
C4-C5-C6,90.1
C5-C6-N7,119.7
C5-C6-N8,109.1
C5-C6-C11,88.4
N7-C6-N8,110.2
N7-C6-C11,120.4
N8-C6-C11,107.0

## C[C@@H]1C[C@@H]2C[C@](N)([N+](=O)[O-])[C@@]2(Cl)[C@@H]1C(F)F

bond,length (Å)
C1-C2,1.524
C2-C3,1.575
C3-C4,1.513
C4-C5,1.551
C5-C6,1.554
C6-N7,1.421
C6-N8,1.525
N8=O9,1.220
N8-O10,1.219
C6-C11,1.559
C11-Cl12,1.800
C11-C13,1.514
C13-C14,1.504
C14-F15,1.359
C14-F16,1.364
C13-C2,1.590
C11-C4,1.516
C1-H17,1.090
C1-H18,1.089
C1-H19,1.088
C2-H20,1.090
C3-H21,1.088
C3-H22,1.089
C4-H23,1.093
C5-H24,1.086
C5-H25,1.084
N7-H26,1.011
N7-H27,1.013
C13-H28,1.092
C14-H29,1.087

angle,value (degrees)
C1-C2-C3,111.4
C1-C2-C13,115.3
C3-C2-C13,107.3
C2-C3-C4,99.9
C3-C4-C5,142.6
C3-C4-C11,103.7
C5-C4-C11,89.4
C4-C5-C6,84.8
C5-C6-N7,114.2
C5-C6-N8,116.0
C5-C6-C11,87.7
N7-C6-N8,110.5
N7-C6-C11,112.0
N8-C6-C11,114.8

## CC(C)[C@@]1(Cl)C[C@@H](C)C[C@H]2C[C@@H](N)[C@@H]21

bond,length (Å)
C1-C2,1.526
C2-C3,1.525
C2-C4,1.537
C4-Cl5,1.818
C4-C6,1.542
C6-C7,1.538
C7-C8,1.522
C7-C9,1.537
C9-C10,1.507
C10-C11,1.538
C11-C12,1.562
C12-N13,1.446
C12-C14,1.543
C14-C4,1.520
C14-C10,1.527
C1-H15,1.088
C1-H16,1.090
C1-H17,1.089
C2-H18,1.097
C3-H19,1.090
C3-H20,1.088
C3-H21,1.090
C6-H22,1.090
C6-H23,1.097
C7-H24,1.094
C8-H25,1.090
C8-H26,1.090
C8-H27,1.092
C9-H28,1.092
C9-H29,1.096
C10-H30,1.093
C11-H31,1.093
C11-H32,1.088
C12-H33,1.091
N13-H34,1.011
N13-H35,1.012
C14-H36,1.100

angle,value (degrees)
C1-C2-C3,109.9
C1-C2-C4,113.5
C3-C2-C4,113.0
C2-C4-Cl5,108.9
C2-C4-C6,111.6
C2-C4-C14,114.2
Cl5-C4-C6,107.9
Cl5-C4-C14,109.3
C6-C4-C14,104.7
C4-C6-C7,117.3
C6-C7-C8,109.4
C6-C7-C9,113.1
C8-C7-C9,111.5
C7-C9-C10,106.1

## C[C@@H]1C[C@@H]2C[C@@H](NC(=O)c3ccc4ncnnc4c3)C[C@@H]21

bond,length (Å)
C1-C2,1.514
C2-C3,1.549
C3-C4,1.549
C4-C5,1.523
C5-C6,1.527
C6-N7,1.448
N7-C8,1.354
C8=O9,1.221
C8-C10,1.500
C10:C11,1.423
C11:C12,1.367
C12:C13,1.416
C13:N14,1.354
N14:C15,1.311
C15:N16,1.364
N16:N17,1.299
N17:C18,1.360
C18:C19,1.415
C6-C20,1.534
C20-C21,1.527
C21-C2,1.556
C21-C4,1.566
C19:C10,1.370
C18:C13,1.409
C1-H22,1.091
C1-H23,1.090
C1-H24,1.091
C2-H25,1.091
C3-H26,1.092
C3-H27,1.088
C4-H28,1.087
C5-H29,1.090
C5-H30,1.095
C6-H31,1.090
N7-H32,1.005
C11-H33,1.080
C12-H34,1.080
C15-H35,1.081
C19-H36,1.082
C20-H37,1.093
C20-H38,1.089
C21-H39,1.088

angle,value (degrees)
C1-C2-C3,117.6
C1-C2-C21,119.1
C3-C2-C21,89.9
C2-C3-C4,90.3
C3-C4-C5,115.3
C3-C4-C21,89.5
C5-C4-C21,106.5
C4-C5-C6,103.4
C5-C6-N7,112.7
C5-C6-C20,103.8
N7-C6-C20,114.5
C6-N7-C8,120.9
N7-C8-O9,123.0
N7-C8-C10,116.2

## C[C@@H]1C[C@@H]2C[C@@H](NC(=O)c3ccc4ncnnc4c3)C[C@H]21

bond,length (Å)
C1-C2,1.511
C2-C3,1.569
C3-C4,1.548
C4-C5,1.513
C5-C6,1.576
C6-N7,1.452
N7-C8,1.352
C8=O9,1.221
C8-C10,1.500
C10:C11,1.423
C11:C12,1.367
C12:C13,1.416
C13:N14,1.354
N14:C15,1.311
C15:N16,1.364
N16:N17,1.299
N17:C18,1.360
C18:C19,1.415
C6-C20,1.569
C20-C21,1.515
C21-C2,1.550
C21-C4,1.510
C19:C10,1.370
C18:C13,1.409
C1-H22,1.090
C1-H23,1.090
C1-H24,1.091
C2-H25,1.092
C3-H26,1.087
C3-H27,1.091
C4-H28,1.097
C5-H29,1.088
C5-H30,1.090
C6-H31,1.089
N7-H32,1.003
C11-H33,1.080
C12-H34,1.080
C15-H35,1.081
C19-H36,1.082
C20-H37,1.088
C20-H38,1.093
C21-H39,1.098

angle,value (degrees)
C1-C2-C3,119.2
C1-C2-C21,119.4
C3-C2-C21,85.4
C2-C3-C4,86.0
C3-C4-C5,139.1
C3-C4-C21,87.5
C5-C4-C21,102.8
C4-C5-C6,100.1
C5-C6-N7,112.2
C5-C6-C20,108.1
N7-C6-C20,109.9
C6-N7-C8,121.2
N7-C8-O9,122.8
N7-C8-C10,116.3

## C[C@@H]1C[C@@H]2C[C@H](NC(=O)c3ccc4ncnnc4c3)C[C@@H]21

bond,length (Å)
C1-C2,1.513
C2-C3,1.547
C3-C4,1.551
C4-C5,1.533
C5-C6,1.533
C6-N7,1.448
N7-C8,1.355
C8=O9,1.221
C8-C10,1.501
C10:C11,1.423
C11:C12,1.367
C12:C13,1.416
C13:N14,1.354
N14:C15,1.311
C15:N16,1.364
N16:N17,1.299
N17:C18,1.360
C18:C19,1.415
C6-C20,1.532
C20-C21,1.527
C21-C2,1.549
C21-C4,1.559
C19:C10,1.370
C18:C13,1.409
C1-H22,1.091
C1-H23,1.091
C1-H24,1.090
C2-H25,1.091
C3-H26,1.092
C3-H27,1.088
C4-H28,1.088
C5-H29,1.094
C5-H30,1.089
C6-H31,1.090
N7-H32,1.005
C11-H33,1.080
C12-H34,1.080
C15-H35,1.080
C19-H36,1.082
C20-H37,1.094
C20-H38,1.088
C21-H39,1.089

angle,value (degrees)
C1-C2-C3,119.3
C1-C2-C21,120.4
C3-C2-C21,88.6
C2-C3-C4,89.3
C3-C4-C5,119.0
C3-C4-C21,88.1
C5-C4-C21,107.9
C4-C5-C6,103.9
C5-C6-N7,112.4
C5-C6-C20,104.2
N7-C6-C20,114.9
C6-N7-C8,121.2
N7-C8-O9,123.0
N7-C8-C10,116.2